# Tautomeric equilibria, calculated (gas phase, 298.15 K, ±0.4 kcal/mol)

tautomer A,tautomer B,ΔH (A to B) (kcal/mol),ΔG (A to B) (kcal/mol)
CC(=O)OCP,C=C(O)OCP,26.1,26.6
NC(=O)N1CCCOC1,N=C(O)N1CCCOC1,16.4,16.1
Nc1nc([N+](=O)[O-])cs1,N=c1[nH]c([N+](=O)[O-])cs1,11.4,11.4